# Conformers of CN[C@]1(C(=O)O)CCC[C@@]1(OC(F)(F)F)C(C)(C)[Si](C)(C)C, computed (isolated molecules, atoms numbered as in the SMILES, hydrogens last, from a machine-learned potential, ±0.4 kJ/mol)

conformer: shape, relative energy (kJ/mol)
- 1: C1-N2-C3-C4 84°; N2-C3-C4-O5 -163°; C3-C4-O6-H27 -1°; C9-C10-O11-C12 3°; C10-O11-C12-F13 -63°; hydrogen bond N2-H···O11 2.13 Å; hydrogen bond O6-H···N2 1.83 Å, 0.0
- 2: C1-N2-C3-C4 91°; N2-C3-C4-O5 -173°; C3-C4-O6-H27 5°; C9-C10-O11-C12 6°; C10-O11-C12-F13 -62°; hydrogen bond N2-H···O11 2.09 Å; hydrogen bond O6-H···N2 1.78 Å, 2.2
- 3: C1-N2-C3-C4 129°; N2-C3-C4-O5 177°; C3-C4-O6-H27 3°; C9-C10-O11-C12 7°; C10-O11-C12-F13 -61°; hydrogen bond O6-H···N2 1.77 Å, 2.5
- 4: C1-N2-C3-C4 137°; N2-C3-C4-O5 -3°; C3-C4-O6-H27 178°; C9-C10-O11-C12 11°; C10-O11-C12-F13 -65°; hydrogen bond N2-H···O5 2.04 Å, 7.8
- 5: C1-N2-C3-C4 72°; N2-C3-C4-O5 -171°; C3-C4-O6-H27 -178°; C9-C10-O11-C12 11°; C10-O11-C12-F13 58°; hydrogen bond N2-H···O11 2.07 Å, 8.0